**Computed conformers (isolated molecules, atoms numbered as in the SMILES, hydrogens last, machine-learned potential, ±0.004 eV)**

CO[C@H]1CC[C@](CCO)(B(O)O)CC1

conformer	shape	energy above the lowest (eV)
1	C1-O2-C3-C4 165°; C5-C6-C7-C8 177°; C6-C7-C8-O9 49°; C7-C8-O9-H27 58°; C5-C6-B10-O11 76°; O2 on C3 equatorial; C7 on C6 axial; B10 on C6 equatorial	0.000
2	C1-O2-C3-C4 171°; C5-C6-C7-C8 -61°; C6-C7-C8-O9 -61°; C7-C8-O9-H27 159°; C5-C6-B10-O11 2°; O2 on C3 axial; C7 on C6 equatorial; B10 on C6 axial	0.130
3	C1-O2-C3-C4 71°; C5-C6-C7-C8 178°; C6-C7-C8-O9 51°; C7-C8-O9-H27 56°; C5-C6-B10-O11 -97°; O2 on C3 equatorial; C7 on C6 axial; B10 on C6 equatorial	0.131
4	C1-O2-C3-C4 70°; C5-C6-C7-C8 -157°; C6-C7-C8-O9 -55°; C7-C8-O9-H27 -62°; C5-C6-B10-O11 -172°; O2 on C3 equatorial; C7 on C6 axial; B10 on C6 equatorial; hydrogen bond O11-H···O9 1.94 Å	0.155
5	C1-O2-C3-C4 168°; C5-C6-C7-C8 -179°; C6-C7-C8-O9 173°; C7-C8-O9-H27 175°; C5-C6-B10-O11 69°; O2 on C3 equatorial; C7 on C6 axial; B10 on C6 equatorial	0.253

CO[C@@H]1CC[C@H](CCO)CN1

conformer	shape	energy above the lowest (eV)
1	C1-O2-C3-C4 -172°; C5-C6-C7-C8 61°; C6-C7-C8-O9 62°; C7-C8-O9-H25 -66°; O2 on C3 axial; C7 on C6 equatorial	0.000
2	C1-O2-C3-C4 -173°; C5-C6-C7-C8 173°; C6-C7-C8-O9 -177°; C7-C8-O9-H25 57°; O2 on C3 axial; C7 on C6 equatorial	0.015
3	C1-O2-C3-C4 -173°; C5-C6-C7-C8 168°; C6-C7-C8-O9 71°; C7-C8-O9-H25 64°; O2 on C3 axial; C7 on C6 equatorial	0.027
4	C1-O2-C3-C4 -173°; C5-C6-C7-C8 70°; C6-C7-C8-O9 -75°; C7-C8-O9-H25 -175°; O2 on C3 axial; C7 on C6 equatorial	0.047
5	C1-O2-C3-C4 -172°; C5-C6-C7-C8 -41°; C6-C7-C8-O9 -62°; C7-C8-O9-H25 76°; O2 on C3 axial; C7 on C6 equatorial	0.075